## Effects of one substituent, computed (gas phase, 298.15 K, ±0.02 eV)

### Bond dissociation enthalpy

substituent	molecule	product	bond dissociation enthalpy (eV)
dimethylamino	CN(C)CC#CCC(=O)O	[C]#CCN(C)C + [CH2]C(=O)O	5.118
amino	NCC#CCC(=O)O	[C]#CCN + [CH2]C(=O)O	5.120
methyl	CCC#CCC(=O)O	[C]#CCC + [CH2]C(=O)O	5.126
H	CC#CCC(=O)O	[C]#CC + [CH2]C(=O)O	5.126
isopropyl	CC(C)CC#CCC(=O)O	[C]#CCC(C)C + [CH2]C(=O)O	5.146
methoxy	COCC#CCC(=O)O	[C]#CCOC + [CH2]C(=O)O	5.147
hydroxy	O=C(O)CC#CCO	[CH2]C(=O)O + [C]#CCO	5.151
mercapto	O=C(O)CC#CCS	[CH2]C(=O)O + [C]#CCS	5.152
ethynyl	C#CCC#CCC(=O)O	[C]#CCC#C + [CH2]C(=O)O	5.154
fluoro	O=C(O)CC#CCF	[CH2]C(=O)O + [C]#CCF	5.167
vinyl	C=CCC#CCC(=O)O	[C]#CCC=C + [CH2]C(=O)O	5.169
chloro	O=C(O)CC#CCCl	[CH2]C(=O)O + [C]#CCCl	5.175
acetoxy	CC(=O)OCC#CCC(=O)O	[C]#CCOC(C)=O + [CH2]C(=O)O	5.190
acetamido	CC(=O)NCC#CCC(=O)O	[C]#CCNC(C)=O + [CH2]C(=O)O	5.194
cyano	N#CCC#CCC(=O)O	[C]#CCC#N + [CH2]C(=O)O	5.195
hydroxymethyl	O=C(O)CC#CCCO	[CH2]C(=O)O + [C]#CCCO	5.201
acetyl	CC(=O)CC#CCC(=O)O	[C]#CCC(C)=O + [CH2]C(=O)O	5.202
nitro	O=C(O)CC#CC[N+](=O)[O-]	[CH2]C(=O)O + [C]#CC[N+](=O)[O-]	5.236
methylsulfonyl	CS(=O)(=O)CC#CCC(=O)O	[C]#CCS(C)(=O)=O + [CH2]C(=O)O	5.268
carbamoyl	NC(=O)CC#CCC(=O)O	[C]#CCC(N)=O + [CH2]C(=O)O	5.279

### Deprotonation enthalpy

substituent	molecule	product	deprotonation enthalpy (eV)
4-pyridyl	CN(CC(F)(F)F)C(=O)Cc1ccncc1	CN(CC(F)(F)F)C(=O)[CH-]c1ccncc1	14.835
acetyl	CC(=O)CC(=O)N(C)CC(F)(F)F	CC(=O)[CH-]C(=O)N(C)CC(F)(F)F	14.862
methoxycarbonyl	COC(=O)CC(=O)N(C)CC(F)(F)F	COC(=O)[CH-]C(=O)N(C)CC(F)(F)F	14.940
trifluoromethyl	CN(CC(F)(F)F)C(=O)CC(F)(F)F	CN(CC(F)(F)F)C(=O)[CH-]C(F)(F)F	15.120
phenyl	CN(CC(F)(F)F)C(=O)Cc1ccccc1	CN(CC(F)(F)F)C(=O)[CH-]c1ccccc1	15.204
isopropenyl	C=C(C)CC(=O)N(C)CC(F)(F)F	C=C(C)[CH-]C(=O)N(C)CC(F)(F)F	15.426
dimethylphosphino	CN(CC(F)(F)F)C(=O)CP(C)C	CN(CC(F)(F)F)C(=O)[CH-]P(C)C	15.448
methylthio	CSCC(=O)N(C)CC(F)(F)F	CS[CH-]C(=O)N(C)CC(F)(F)F	15.495
bromo	CN(CC(F)(F)F)C(=O)CBr	CN(CC(F)(F)F)C(=O)[CH-]Br	15.549
chloro	CN(CC(F)(F)F)C(=O)CCl	CN(CC(F)(F)F)C(=O)[CH-]Cl	15.573
hydroxymethyl	CN(CC(F)(F)F)C(=O)CCO	CN(CC(F)(F)F)C(=O)[CH-]CO	15.588
benzyl	CN(CC(F)(F)F)C(=O)CCc1ccccc1	CN(CC(F)(F)F)C(=O)[CH-]Cc1ccccc1	15.685
tert-butyl	CN(CC(F)(F)F)C(=O)CC(C)(C)C	CN(CC(F)(F)F)C(=O)[CH-]C(C)(C)C	15.759
hydroxy	CN(CC(F)(F)F)C(=O)CO	CN(CC(F)(F)F)C(=O)[CH-]O	15.810
cyclopropyl	CN(CC(F)(F)F)C(=O)CC1CC1	CN(CC(F)(F)F)C(=O)[CH-]C1CC1	15.858
fluoro	CN(CC(F)(F)F)C(=O)CF	CN(CC(F)(F)F)C(=O)[CH-]F	15.894
dimethylamino	CN(C)CC(=O)N(C)CC(F)(F)F	CN(C)[CH-]C(=O)N(C)CC(F)(F)F	15.940
methoxy	COCC(=O)N(C)CC(F)(F)F	CO[CH-]C(=O)N(C)CC(F)(F)F	15.942
H	CC(=O)N(C)CC(F)(F)F	[CH2-]C(=O)N(C)CC(F)(F)F	15.988
methyl	CCC(=O)N(C)CC(F)(F)F	C[CH-]C(=O)N(C)CC(F)(F)F	16.010

substituent	molecule	product	deprotonation enthalpy (eV)
methylsulfonyl	CS(=O)(=O)CNC(=O)CC=O	CS(=O)(=O)C[N-]C(=O)CC=O	14.513
nitro	O=CCC(=O)NC[N+](=O)[O-]	O=CCC(=O)[N-]C[N+](=O)[O-]	14.597
carbamoyl	NC(=O)CNC(=O)CC=O	NC(=O)C[N-]C(=O)CC=O	14.738
trifluoromethyl	O=CCC(=O)NCC(F)(F)F	O=CCC(=O)[N-]CC(F)(F)F	14.756
acetyl	CC(=O)CNC(=O)CC=O	CC(=O)C[N-]C(=O)CC=O	14.877
mercapto	O=CCC(=O)NCS	O=CCC(=O)[N-]CS	14.889
fluoro	O=CCC(=O)NCF	O=CCC(=O)[N-]CF	14.944
hydroxy	O=CCC(=O)NCO	O=CCC(=O)[N-]CO	14.960
methylthio	CSCNC(=O)CC=O	CSC[N-]C(=O)CC=O	14.973
ethynyl	C#CCNC(=O)CC=O	C#CC[N-]C(=O)CC=O	15.002
silyl	O=CCC(=O)NC[SiH3]	O=CCC(=O)[N-]C[SiH3]	15.017
methoxycarbonyl	COC(=O)CNC(=O)CC=O	COC(=O)C[N-]C(=O)CC=O	15.054
phenyl	O=CCC(=O)NCc1ccccc1	O=CCC(=O)[N-]Cc1ccccc1	15.074
amino	NCNC(=O)CC=O	NC[N-]C(=O)CC=O	15.127
vinyl	C=CCNC(=O)CC=O	C=CC[N-]C(=O)CC=O	15.137
cyclopropyl	O=CCC(=O)NCC1CC1	O=CCC(=O)[N-]CC1CC1	15.182
isopropyl	CC(C)CNC(=O)CC=O	CC(C)C[N-]C(=O)CC=O	15.216
ethyl	CCCNC(=O)CC=O	CCC[N-]C(=O)CC=O	15.259
methyl	CCNC(=O)CC=O	CC[N-]C(=O)CC=O	15.262
H	CNC(=O)CC=O	C[N-]C(=O)CC=O	15.298